## Enthalpies of isomers of C6H12FNO (computed, gas phase, 298.15 K, ±0.008 eV)

isomer                     enthalpy above the lowest of these (eV)
CN(C)[C@@H]1CO[C@@H](F)C1  0.000
CN(C)[C@@H]1CO[C@H](F)C1   0.036